# Vibrations (calculated, isolated molecules, harmonic)

## C#C[C@H]1CCCO[C@](C(=O)N[C@H]2CC[C@H]3SC[C@@]32N)(C(C)(C)C)N1, C18H29N3O2S

Vibrational wavenumbers, cm⁻¹: 14, 35, 54, 68, 76, 86, 113, 129, 137, 145, 174, 190, 210, 233, 252, 257, 266, 276, 287, 296, 307, 315, 317, 325, 329, 350, 356, 365, 390, 395, 402, 419, 439, 451, 474, 508, 528, 557, 581, 590, 610, 620, 629, 646, 658, 668, 701, 735, 760, 766, 781, 820, 836, 845, 864, 870, 902, 910, 927, 945, 955, 957, 963, 966, 978, 987, 995, 1004, 1021, 1026, 1045, 1052, 1066, 1075, 1088, 1106, 1120, 1136, 1156, 1170, 1175, 1196, 1209, 1212, 1221, 1236, 1256, 1260, 1266, 1273, 1273, 1285, 1304, 1308, 1320, 1322, 1338, 1343, 1375, 1388, 1391, 1392, 1398, 1399, 1408, 1418, 1425, 1475, 1476, 1482, 1483, 1489, 1496, 1502, 1504, 1506, 1511, 1516, 1526, 1538, 1559, 1644, 1728, 2162, 3027, 3032, 3033, 3034, 3037, 3040, 3055, 3065, 3066, 3069, 3082, 3088, 3095, 3098, 3105, 3108, 3109, 3116, 3123, 3127, 3131, 3140, 3144, 3147, 3464, 3467, 3549, 3551, 3628
Zero-point energy: 1207 kJ/mol
Entropy at 298.15 K (vibrations below 60 cm^-1 counted as 60): 669.5 J/(mol K)
Rotational constants (GHz): 0.391, 0.153, 0.131

## C#C[C@H]1CCCO[C@](C(=O)N[C@H]2CC[C@@H]3SC[C@@]23N)(C(C)(C)C)N1, C18H29N3O2S

Vibrational wavenumbers, cm⁻¹: 22, 33, 44, 59, 72, 87, 98, 119, 140, 148, 172, 194, 217, 231, 251, 252, 264, 283, 290, 293, 296, 302, 314, 328, 335, 347, 351, 358, 372, 389, 410, 430, 443, 471, 500, 511, 522, 525, 546, 559, 570, 594, 612, 622, 647, 657, 692, 718, 755, 788, 809, 824, 833, 839, 857, 878, 894, 904, 910, 922, 951, 956, 959, 964, 972, 988, 1007, 1009, 1025, 1031, 1034, 1048, 1065, 1087, 1102, 1110, 1130, 1135, 1144, 1158, 1173, 1197, 1210, 1218, 1228, 1230, 1249, 1259, 1262, 1268, 1278, 1286, 1287, 1311, 1319, 1322, 1328, 1357, 1368, 1383, 1390, 1391, 1397, 1398, 1401, 1415, 1425, 1471, 1476, 1480, 1484, 1488, 1495, 1501, 1502, 1505, 1510, 1511, 1515, 1537, 1546, 1644, 1726, 2173, 3023, 3027, 3030, 3033, 3033, 3034, 3039, 3055, 3074, 3078, 3081, 3085, 3088, 3091, 3095, 3104, 3105, 3110, 3125, 3126, 3130, 3132, 3152, 3163, 3462, 3478, 3554, 3566, 3636
Zero-point energy: 1205 kJ/mol
Entropy at 298.15 K (vibrations below 60 cm^-1 counted as 60): 674.4 J/(mol K)
Rotational constants (GHz): 0.379, 0.150, 0.131